## Bond dissociation enthalpies (computed, isolated molecules, 298.15 K, some bonds left out, machine-learned potential, ±2 kJ/mol)

### CC#CCC(N)(O)SC

| bond | radicals formed | bond dissociation enthalpy (kJ/mol) |
| --- | --- | --- |
| C-S | CC#CC[C](N)O + C[S] | 285.8 |
| C-C | [CH2]C#CC + CS[C](N)O | 303.3 |
| C-S | CC#CCC(N)(O)[S] + [CH3] (methyl radical) | 311.7 |
| C-N | CC#CC[C](O)SC + [NH2] (amino radical) | 356.2 |
| C-H | CC#C[CH]C(N)(O)SC + [H] (hydrogen atom) | 371.5 |
| C-H | [CH2]C#CCC(N)(O)SC + [H] (hydrogen atom) | 380.8 |
| C-O | CC#CC[C](N)SC + [OH] (hydroxyl radical) | 383.9 |
| C-H | [CH2]SC(N)(O)CC#CC + [H] (hydrogen atom) | 395.5 |
| N-H | CC#CCC([NH])(O)SC + [H] (hydrogen atom) | 415.2 |
| C-C | [C]#CC + [CH2]C(N)(O)SC | 521.4 |
| C-C | [CH3] (methyl radical) + [C]#CCC(N)(O)SC | 526.8 |

### COC1CCC(C)C(Cc2ccccc2)C1

| bond | radicals formed | bond dissociation enthalpy (kJ/mol) |
| --- | --- | --- |
| C-C | COC1C[CH]C(C)CC1 + [CH2]c1ccccc1 (benzyl radical) | 321.4 |
| C-O | [CH3] (methyl radical) + CC1CCC([O])CC1Cc1ccccc1 | 351.5 |
| C-O | C[O] (methoxy radical) + CC1CC[CH]CC1Cc1ccccc1 | 364.5 |
| C-H | COC1CCC(C)C([CH]c2ccccc2)C1 + [H] (hydrogen atom) | 369.4 |
| C-C | COC1CC[CH]C(Cc2ccccc2)C1 + [CH3] (methyl radical) | 372.4 |
| C-H | CO[C]1CCC(C)C(Cc2ccccc2)C1 + [H] (hydrogen atom) | 398.8 |
| C-H | [CH2]OC1CCC(C)C(Cc2ccccc2)C1 + [H] (hydrogen atom) | 400.4 |
| C-H | COC1CC[C](C)C(Cc2ccccc2)C1 + [H] (hydrogen atom) | 408.8 |
| C-H | COC1CCC(C)[C](Cc2ccccc2)C1 + [H] (hydrogen atom) | 410.7 |
| C-H | COC1C[CH]C(C)C(Cc2ccccc2)C1 + [H] (hydrogen atom) | 415.0 |
| C-H | COC1[CH]C(Cc2ccccc2)C(C)CC1 + [H] (hydrogen atom) | 419.0 |
| C-H | COC1[CH]CC(C)C(Cc2ccccc2)C1 + [H] (hydrogen atom) | 420.0 |
| C-H | [CH2]C1CCC(OC)CC1Cc1ccccc1 + [H] (hydrogen atom) | 425.0 |
| C-C | [CH2]C1CC(OC)CCC1C + [c]1ccccc1 (phenyl radical) | 433.6 |
| C-H | COC1CCC(C)C(Cc2[c]cccc2)C1 + [H] (hydrogen atom) | 471.4 |
| C-H | COC1CCC(C)C(Cc2c[c]ccc2)C1 + [H] (hydrogen atom) | 471.7 |
| C-H | COC1CCC(C)C(Cc2cc[c]cc2)C1 + [H] (hydrogen atom) | 472.3 |